**Reaction enthalpies from bond strengths, calculated (isolated molecules, 298.15 K, bond dissociation enthalpies in kcal/mol, from a machine-learned potential, ±0.6 kcal/mol)**

COC(=O)CCC(Cl)c1ccc(F)cc1 + water, O → O=C(O)CCC(Cl)c1ccc(F)cc1 + methanol, CO
Broken: C-O in COC(=O)CCC(Cl)c1ccc(F)cc1 101.2, O-H in water, O 118.6
Formed: C-O in O=C(O)CCC(Cl)c1ccc(F)cc1 110.1, O-H in methanol, CO 104.7
ΔH = 219.8 - 214.8 = 5.0 kcal/mol

C#CCOC(=O)NC + water, O → C#CCOC(=O)NCO + hydrogen, [H][H]
Broken: C-H in C#CCOC(=O)NC 94.2, O-H in water, O 118.6
Formed: C-O in C#CCOC(=O)NCO 93.4, H-H in hydrogen, [H][H] 104.1
ΔH = 212.8 - 197.5 = 15.3 kcal/mol